## Calculated bonds broken and formed (gas phase, 298.15 K, bond dissociation enthalpies in kcal/mol, ±0.6 kcal/mol)

COS(=O)(=O)c1cccc(CCl)c1 + Cl (hydrogen chloride) → COS(=O)(=O)c1cc(Cl)cc(CCl)c1 + [H][H] (hydrogen): ΔH 17.3 kcal/mol
  broken: C-H in COS(=O)(=O)c1cccc(CCl)c1 113.5, Cl-H in Cl (hydrogen chloride) 103.0
  formed: C-Cl in COS(=O)(=O)c1cc(Cl)cc(CCl)c1 95.1, H-H in [H][H] (hydrogen) 104.1

CC(=O)C(C=O)Cc1ccc(N)cc1 + O (water) → CC(=O)O (acetic acid) + Nc1ccc(CCC=O)cc1: ΔH -8.1 kcal/mol
  broken: C-C in CC(=O)C(C=O)Cc1ccc(N)cc1 72.8, O-H in O (water) 118.6
  formed: C-O in CC(=O)O (acetic acid) 109.3, C-H in Nc1ccc(CCC=O)cc1 90.2

COCNC(=O)C(N)C(F)(F)F + C (methane) → CF (fluoromethane) + COCNC(=O)C(N)C(F)F: ΔH 15.6 kcal/mol
  broken: F-C in COCNC(=O)C(N)C(F)(F)F 126.8, C-H in C (methane) 104.7
  formed: F-C in CF (fluoromethane) 110.3, C-H in COCNC(=O)C(N)C(F)F 105.6

CC(=O)NC1COC(N(C)C)C1 + Br (hydrogen bromide) → CBr (bromomethane) + CN(C)C1CC(NC=O)CO1: ΔH 12.3 kcal/mol
  broken: C-C in CC(=O)NC1COC(N(C)C)C1 88.1, Br-H in Br (hydrogen bromide) 87.2
  formed: C-Br in CBr (bromomethane) 70.2, C-H in CN(C)C1CC(NC=O)CO1 92.8

CC(=O)Oc1ccc2nc(OC(C)=O)[nH]c2c1 + N (ammonia) → CC(=O)ON + CC(=O)Oc1ccc2nc[nH]c2c1: ΔH 40.6 kcal/mol
  broken: O-C in CC(=O)Oc1ccc2nc(OC(C)=O)[nH]c2c1 106.2, N-H in N (ammonia) 107.2
  formed: O-N in CC(=O)ON 57.0, C-H in CC(=O)Oc1ccc2nc[nH]c2c1 115.8